Geometry, calculated (gas phase, Å, at the energy minimum):

22
C6H9BO6
H 1.0124 -0.4134 -1.8120
B 1.1919 -0.3052 3.2976
C -2.7235 -0.9722 -2.8611
O 0.7006 -1.4732 2.8129
H 0.4034 -0.8336 0.6647
C 0.6177 0.1286 0.2205
H 1.3204 2.0960 0.5011
O 1.8424 1.9865 2.9952
O -0.6347 -0.0626 -3.6384
H -2.7412 -1.9702 -2.4281
O 1.5448 -0.1770 4.5932
C 1.3974 1.0127 2.3874
H 1.8619 0.7248 4.7342
O 0.4527 1.5491 -1.6671
C -1.3508 -0.3936 -2.7230
H 0.4148 1.5229 -2.6294
H -3.4332 -0.3599 -2.3095
H 0.6480 -2.1461 3.4964
H -2.9936 -1.0138 -3.9098
C 0.3483 0.2417 -1.2421
O -0.9907 -0.2753 -1.4325
C 1.1110 1.1339 0.9501

Structure: CC(=O)O[C@@H](O)/C=C/C(=O)B(O)O

46
C18H25NO2
H 1.7698 2.0109 -1.8898
H -0.5216 2.7742 1.6896
C -1.0742 0.0069 0.1651
C 2.2520 1.8090 0.8228
C 2.3010 0.3894 -3.1838
H -3.3238 -0.2891 1.5854
H 2.0906 2.0590 1.8678
H 3.2924 1.5212 0.6922
C -1.9413 0.6639 -1.8319
H -1.9197 -2.9629 0.5980
H 2.5507 -2.8535 -2.2433
H -2.5909 -0.6613 3.1469
C 1.9395 0.9452 -1.9621
C 2.0218 -1.2353 -0.9438
C 2.5184 -0.9808 -3.2917
H -2.9223 0.7628 -2.2899
O -2.1376 0.8646 -0.3987
H -0.5471 -1.9916 3.0864
C 2.3795 -1.7888 -2.1696
H 2.4121 1.0256 -4.0508
H 2.0555 2.7045 0.2216
H -1.8923 -1.3302 -2.8108
H -0.1942 -0.2905 3.2659
H -1.9966 1.5902 3.3112
H 0.2102 1.4318 2.5210
H -1.2895 1.4532 -2.2126
H -2.6767 1.8748 1.7251
H 1.4293 -0.6500 1.6166
C -0.0205 1.0864 0.3967
C 1.7948 0.1331 -0.8360
C -0.5236 1.6862 1.7592
O 1.1355 -1.4140 2.1551
C -1.2952 -0.7562 -2.1042
C -1.2450 -0.9155 1.4427
H -2.4860 -1.1660 -0.5417
C -1.9517 1.2747 2.2682
C -0.1787 -1.1132 2.5488
C -1.1610 -2.1891 0.5032
H -0.2800 -0.6607 -2.4810
C -2.4004 -0.2349 2.1597
H -0.1704 -2.6219 0.6137
H 2.7981 -1.4127 -4.2420
H -0.1225 1.8452 -0.3864
N 1.3976 0.6792 0.4439
H 1.9128 -1.8591 -0.0679
C -1.3988 -1.2148 -0.6687

Structure: CN(c1ccccc1)[C@@H]1CCC[C@@]2(CO)C[C@@H]3CCO[C@@]312

46
C18H25NO2
C 0.3253 3.2256 0.5110
C -1.8467 -2.1621 0.2973
C 1.1853 0.9675 2.1437
H 1.0203 3.7561 1.1652
H 3.8021 -0.3096 0.7181
H -0.3740 0.9901 -1.8148
C -3.0507 -2.2420 0.9869
H -1.0297 -2.5744 -2.4293
C 0.5960 0.8767 0.1088
C -1.5758 -1.0683 -0.5236
H -0.9320 2.9845 2.2795
C -2.5334 -0.0642 -0.6605
H -0.9658 -1.0014 -3.2454
H -3.2429 -3.0893 1.6299
H -0.9098 0.3580 1.6964
C -0.1918 1.1219 1.4159
H -1.7071 2.4939 0.7674
H 0.3892 -1.3551 1.7999
C 1.6859 0.1404 0.9207
C 3.0242 0.2710 0.2176
H 2.1051 -1.5334 2.1411
H -1.0952 -2.9336 0.4066
H 1.5802 -0.1429 -2.9690
C -0.7617 2.5161 1.3109
H 1.6982 1.9201 2.2559
H 1.1740 0.4465 3.1003
H -0.0731 3.9374 -0.2123
H 2.8094 -1.3185 -1.2173
C 0.2878 0.3019 -1.2717
C 1.6560 0.3428 -1.9966
C -3.9968 -1.2292 0.8647
H 0.5263 -1.9187 -2.9364
O 1.0518 2.2193 -0.1956
H -4.4677 0.6437 -0.0716
H 1.8394 1.3967 -2.1960
C 1.3870 -1.3112 1.3483
C -3.7350 -0.1441 0.0364
O 1.5314 -2.3337 0.3907
N -0.3114 -1.0389 -1.2142
C 2.8645 -0.2331 -1.2342
H -2.3464 0.7856 -1.3013
C -0.4502 -1.6606 -2.5357
H 3.7597 0.0298 -1.8013
H -4.9291 -1.2862 1.4079
H 3.3313 1.3173 0.2132
H 0.8958 -2.0924 -0.3082

Structure: CN(c1ccccc1)[C@@H]1CCC[C@@]2(CO)C[C@H]3CCO[C@@]312